## Acidities of COc1ccc(CCCO)cc1, calculated (isolated molecules, 298.15 K, ±0.5 kcal/mol)

{"ion_formed": "COc1ccc(CCC[O-])cc1", "atom": "O", "deprotonation_enthalpy_kcal_per_mol": 370.7}